## Conformers of N#CS[C@@H]1CC[C@@H](CN)C[C@H](N)[C@@H]1C(=O)COC(F)(F)F (calculated, gas phase, atoms numbered as in the SMILES, hydrogens last, machine-learned potential, ±0.4 kJ/mol)

conformer  shape                                                                                               relative energy (kJ/mol)
1          C2-S3-C4-C5 -175°; C6-C7-C8-N9 -54°; C7-C8-N9-H30 175°; C10-C11-N12-H35 168°; C11-C13-C14-O15 -76°  0.00
2          C2-S3-C4-C5 -175°; C6-C7-C8-N9 -54°; C7-C8-N9-H30 174°; C10-C11-N12-H35 76°; C11-C13-C14-O15 -72°   4.09
3          C2-S3-C4-C5 -91°; C6-C7-C8-N9 59°; C7-C8-N9-H30 60°; C10-C11-N12-H35 158°; C11-C13-C14-O15 -1°      6.61
4          C2-S3-C4-C5 37°; C6-C7-C8-N9 -170°; C7-C8-N9-H30 -175°; C10-C11-N12-H35 -41°; C11-C13-C14-O15 -73°  13.63
5          C2-S3-C4-C5 -76°; C6-C7-C8-N9 -56°; C7-C8-N9-H30 -56°; C10-C11-N12-H35 -45°; C11-C13-C14-O15 -87°   15.07